Calculated geometry (gas phase, Å, at the energy minimum)

31
C13H17N
H 1.7345 -0.2029 -0.0524
C -0.0904 1.7594 -0.1368
H -1.7167 -0.7014 1.5331
C 0.3638 1.9187 1.3269
C -1.0533 -2.6623 -2.2881
H -2.0111 0.8005 -0.2494
H -0.6711 2.6222 -0.4615
H 2.5757 -0.7471 1.3766
N -0.4228 -2.3332 -3.4198
H 0.5391 -0.8160 -4.4139
H 0.4285 2.9669 1.6185
H -1.7603 -2.1375 -0.3404
C 0.0359 -1.0834 -3.4933
H 0.2967 0.8528 -2.6295
H 0.4913 -1.2047 2.5369
H -1.4301 -3.6759 -2.2327
C -1.2365 -1.7940 -1.2219
C -0.0981 -0.1412 -2.4782
H 0.7713 1.6844 -0.7992
H 0.3589 -1.9027 0.9333
C -0.7424 -0.4898 -1.2940
H 1.9328 1.2364 2.6267
H 2.5084 1.7859 1.0602
C 1.7109 1.2285 1.5561
C -0.7191 1.1615 2.0985
C -0.9691 0.4774 -0.1592
C 0.4274 -0.9577 1.4734
H -0.4457 0.9677 3.1364
C 1.6881 -0.2107 1.0391
H -1.6612 1.7144 2.0883
C -0.8354 -0.1160 1.2663
SMILES: c1cc([C@@H]2C[C@@H]3CCC[C@H]2C3)ccn1

31
C13H17N
H 1.2085 0.8863 -2.8022
H 2.6904 -0.2302 4.2073
H -2.5593 1.6289 -2.1202
N 1.6528 -1.9337 3.7133
H -2.0215 1.1597 0.3943
H 1.6674 -0.4963 -0.7621
H -2.5158 -0.7458 -1.4998
C 0.2071 -1.7674 1.7947
C 0.0389 0.3845 0.4273
H -0.5042 -2.2729 1.1567
C 0.8725 1.2191 -1.8165
H -1.9044 -0.5443 0.7915
C -0.4384 1.9970 -1.9512
H 1.7862 1.1471 2.3667
H -0.3639 -1.9046 -1.0459
C 0.7032 -0.0127 -0.9219
C 1.4742 0.1163 2.4719
C -1.4857 0.2393 0.1602
C 0.7750 -2.4613 2.8559
H 1.6517 1.8715 -1.4164
H 0.5091 -3.4966 3.0285
H -0.3486 2.7528 -2.7321
H -0.6284 2.5414 -1.0232
C -1.6253 1.0758 -2.2384
H -0.1325 -1.1281 -2.6144
C 0.5586 -0.4352 1.5779
C -0.3319 -0.9417 -1.5581
H -1.5856 0.7345 -3.2764
H 0.2852 1.4246 0.6482
C 1.9839 -0.6572 3.5069
C -1.6193 -0.1509 -1.3224
SMILES: c1cc([C@@H]2C[C@H]3CCC[C@@H]2C3)ccn1

32
C14H18
C -0.4607 0.3956 -1.4521
H -0.4053 -2.4978 1.4946
H -0.5214 2.3441 -0.5375
C 0.4523 -2.1145 2.0524
H -0.7012 1.0567 2.8627
C 0.9924 0.7491 1.5031
H -1.7459 0.9742 0.7241
C -0.0196 -0.9879 2.9732
H 0.8793 1.7450 1.0717
C -0.2974 0.2986 2.1907
C -0.4875 -0.2731 -2.6773
C -0.6168 2.4908 -2.6657
C -0.6432 1.8089 -3.8774
C 1.5206 -1.6406 1.0648
H 1.8530 -0.0429 -0.3574
C 1.1274 -0.3126 0.4103
H 1.8505 0.7682 2.1767
H 0.8282 -2.9518 2.6416
H -0.7180 2.3533 -4.8080
H 1.6825 -2.4037 0.3002
H -0.5190 -1.4400 -0.4358
C -0.5298 1.7911 -1.4669
H -0.9162 -1.3031 3.5110
H 2.4718 -1.5029 1.5863
H -1.9940 -0.6923 1.2096
H -0.4395 -1.3549 -2.6865
H -0.6054 -0.1231 -4.8130
H 0.7468 -0.7789 3.7249
H -0.6676 3.5707 -2.6523
C -0.3089 -0.3999 -0.1793
C -1.2282 0.0529 0.9902
C -0.5795 0.4207 -3.8789
SMILES: c1ccc([C@@H]2C[C@H]3CCC[C@@H]2C3)cc1

35
C15H20
C -3.9996 0.0153 -0.2665
H -3.6722 -3.3170 -0.7526
C 0.5904 1.6311 -0.6943
H 2.5917 0.5533 -2.1409
C 1.5173 2.1639 0.4019
C -4.3283 -1.2740 -0.6655
H 2.4563 -1.6220 1.2028
H -2.5262 1.2734 0.6544
C 2.9450 1.6303 0.2737
H -5.2829 -1.4736 -1.1313
H 3.4981 1.8399 1.1918
H -0.5001 0.5320 1.5786
C 2.0511 -0.6337 0.9854
H 2.3755 -1.1441 -1.6867
H 0.0765 -0.1857 -1.7306
H 1.1238 1.8748 1.3778
C -3.4221 -2.3089 -0.4528
H 3.9710 -0.2478 -0.0103
C 0.7808 0.1341 -0.9608
H -0.4486 1.8449 -0.4366
C 2.9473 0.1269 -0.0143
H -4.6990 0.8253 -0.4204
H 1.9774 -0.1037 1.9372
H 0.7917 2.1607 -1.6296
C 2.2392 -0.1132 -1.3521
H 1.5196 3.2548 0.3898
C -0.5238 -0.4956 1.2127
H 0.5713 -1.7824 -0.0743
C -2.1987 -2.0511 0.1521
H -0.4262 -1.1403 2.0907
C 0.6673 -0.7564 0.2924
C -2.7713 0.2673 0.3384
H 3.4661 2.1448 -0.5385
C -1.8538 -0.7588 0.5557
H -1.5046 -2.8645 0.3227
SMILES: c1ccc(C[C@@H]2C[C@@H]3CCC[C@H]2C3)cc1

29
C12H16O
C 1.9175 0.5810 -2.0585
C -1.6519 -0.7583 -0.5255
H -3.2630 -0.8704 0.8885
C -0.2047 -1.2486 -0.7118
H -0.0801 0.3014 2.8157
C 0.6794 -0.2691 0.1050
H 0.0665 -1.2148 -1.7657
C -1.4083 -1.1693 1.9566
C -0.3238 0.7491 0.7130
H -1.1250 1.2214 -1.2450
H 3.5308 1.7686 -3.0988
C 1.7050 0.4176 -0.7260
C 3.0683 1.4269 -2.1902
C -2.2974 -1.3574 0.7268
H 4.2737 2.2936 -0.5232
H -1.6594 0.9348 2.3783
H 0.1393 1.7280 0.8340
H -2.2646 -0.9827 -1.3990
O 2.6510 1.1096 -0.0233
H -0.0733 -2.2789 -0.3810
H 1.2073 -0.7894 0.9073
H 1.3338 0.1594 -2.8567
H -2.3503 1.2517 0.0335
C 3.4674 1.7126 -0.9300
H -1.9562 -1.4292 2.8633
H -0.5699 -1.8676 1.8986
H -2.4969 -2.4203 0.5755
C -1.4514 0.7438 -0.3185
C -0.8642 0.2565 2.0571
SMILES: c1coc([C@@H]2C[C@H]3CCC[C@@H]2C3)c1

17
C6H9BrO
H 1.1571 -2.7564 0.1565
H -1.1891 -1.9937 0.0043
H 1.3828 0.6583 -1.0500
C -0.7895 0.7568 -1.0733
C 0.5888 1.3344 -0.7425
O 0.0751 -1.7322 1.6764
H -1.8414 0.2565 0.8265
C -0.4687 -1.3016 0.4264
H -0.2154 2.0554 1.1729
H 0.8017 2.3348 -1.1092
H 0.9915 0.7849 1.4234
C -0.8730 0.1415 0.3410
H -1.5400 1.5268 -1.2197
C 0.9129 -1.7654 0.5161
C 0.2219 1.1543 0.7505
H 1.7270 -1.0526 0.5249
Br -0.9416 -0.4017 -2.6242
SMILES: Br[C@@H]1CC[C@@H]1[C@H]1CO1